# Electron affinities of radicals, calculated (isolated molecules, 298.15 K, from a machine-learned potential, ±1.8 kJ/mol)

radical	anion	electron affinity (kJ/mol)
[CH2]C(=O)OC(C)=[N+]=[N-]	[CH2-]C(=O)OC(C)=[N+]=[N-]	216
CC(=[N+]=[N-])B([O])O	CC(=[N+]=[N-])B([O-])O	314
CC(=[N+]=[N-])C([O])=O	CC(=[N+]=[N-])C(=O)[O-]	346